Computed bond dissociation enthalpies (gas phase, 298.15 K, ±0.02 eV)

CCc1nc(C(F)(F)F)c[nH]1:

bond  radicals formed                                    bond dissociation enthalpy (eV)
C-C   methyl radical, [CH3] + [CH2]c1nc(C(F)(F)F)c[nH]1  3.412
C-C   ethyl radical, [CH2]C + FC(F)(F)c1c[nH][c]n1       4.773
C-C   CCc1n[c]c[nH]1 + F[C](F)F                          5.026
C-F   CCc1nc([C](F)F)c[nH]1 + fluorine atom, [F]         5.283
C-H   [CH2]Cc1nc(C(F)(F)F)c[nH]1 + hydrogen atom, [H]    4.390
C-H   C[CH]c1nc(C(F)(F)F)c[nH]1 + hydrogen atom, [H]     3.793
C-H   CCc1nc(C(F)(F)F)[c][nH]1 + hydrogen atom, [H]      5.271
N-H   CCC1=NC(C(F)(F)F)=C[N]1 + hydrogen atom, [H]       4.218

CCc1nc(C2CC2)c[nH]1:

bond  radicals formed                                 bond dissociation enthalpy (eV)
C-C   methyl radical, [CH3] + [CH2]c1nc(C2CC2)c[nH]1  3.325
C-C   ethyl radical, [CH2]C + [c]1nc(C2CC2)c[nH]1     4.694
C-C   CCc1n[c]c[nH]1 + [CH]1CC1                       5.162
C-H   [CH2]Cc1nc(C2CC2)c[nH]1 + hydrogen atom, [H]    4.383
C-H   C[CH]c1nc(C2CC2)c[nH]1 + hydrogen atom, [H]     3.731
C-H   CCc1nc([C]2CC2)c[nH]1 + hydrogen atom, [H]      4.364
C-H   CCc1nc(C2[CH]C2)c[nH]1 + hydrogen atom, [H]     4.767
C-H   CCc1nc(C2CC2)[c][nH]1 + hydrogen atom, [H]      5.215
N-H   CCC1=NC(C2CC2)=C[N]1 + hydrogen atom, [H]       3.834

CCc1nc(CN)c[nH]1:

bond  radicals formed                              bond dissociation enthalpy (eV)
C-C   methyl radical, [CH3] + [CH2]c1nc(CN)c[nH]1  3.357
C-C   ethyl radical, [CH2]C + NCc1c[nH][c]n1       4.699
C-C   CCc1n[c]c[nH]1 + [CH2]N                      4.419
C-N   [CH2]c1c[nH]c(CC)n1 + amino radical, [NH2]   3.238
C-H   [CH2]Cc1nc(CN)c[nH]1 + hydrogen atom, [H]    4.389
C-H   C[CH]c1nc(CN)c[nH]1 + hydrogen atom, [H]     3.786
C-H   CCc1nc([CH]N)c[nH]1 + hydrogen atom, [H]     3.553
N-H   CCc1nc(C[NH])c[nH]1 + hydrogen atom, [H]     4.340
C-H   CCc1nc(CN)[c][nH]1 + hydrogen atom, [H]      5.211
N-H   CCC1=NC(CN)=C[N]1 + hydrogen atom, [H]       3.967

CCc1nc(Cc2ccccc2)c[nH]1:

bond  radicals formed                                     bond dissociation enthalpy (eV)
C-C   methyl radical, [CH3] + [CH2]c1nc(Cc2ccccc2)c[nH]1  3.345
C-C   ethyl radical, [CH2]C + [c]1nc(Cc2ccccc2)c[nH]1     4.692
C-C   CCc1n[c]c[nH]1 + benzyl radical, [CH2]c1ccccc1      4.216
C-C   [CH2]c1c[nH]c(CC)n1 + phenyl radical, [c]1ccccc1    3.986
C-H   [CH2]Cc1nc(Cc2ccccc2)c[nH]1 + hydrogen atom, [H]    4.387
C-H   C[CH]c1nc(Cc2ccccc2)c[nH]1 + hydrogen atom, [H]     3.777
C-H   CCc1nc([CH]c2ccccc2)c[nH]1 + hydrogen atom, [H]     3.568
C-H   CCc1nc(Cc2[c]cccc2)c[nH]1 + hydrogen atom, [H]      4.888
C-H   CCc1nc(Cc2c[c]ccc2)c[nH]1 + hydrogen atom, [H]      4.874
C-H   CCc1nc(Cc2cc[c]cc2)c[nH]1 + hydrogen atom, [H]      4.891
C-H   CCc1nc(Cc2ccccc2)[c][nH]1 + hydrogen atom, [H]      5.235
N-H   CCC1=NC(Cc2ccccc2)=C[N]1 + hydrogen atom, [H]       3.960

CCc1nc(F)c[nH]1:

bond  radicals formed                             bond dissociation enthalpy (eV)
C-C   methyl radical, [CH3] + [CH2]c1nc(F)c[nH]1  3.327
C-C   ethyl radical, [CH2]C + Fc1c[nH][c]n1       4.765
C-F   CCc1n[c]c[nH]1 + fluorine atom, [F]         5.621
C-H   [CH2]Cc1nc(F)c[nH]1 + hydrogen atom, [H]    4.395
C-H   C[CH]c1nc(F)c[nH]1 + hydrogen atom, [H]     3.725
C-H   CCc1nc(F)[c][nH]1 + hydrogen atom, [H]      5.304
N-H   CCC1=NC(F)=C[N]1 + hydrogen atom, [H]       3.871

CCc1nc(N(C)C)c[nH]1:

bond  radicals formed                                 bond dissociation enthalpy (eV)
C-C   methyl radical, [CH3] + [CH2]c1nc(N(C)C)c[nH]1  3.280
C-C   ethyl radical, [CH2]C + CN(C)c1c[nH][c]n1       4.709
C-N   CCc1n[c]c[nH]1 + C[N]C                          4.393
C-N   CCc1nc([N]C)c[nH]1 + methyl radical, [CH3]      2.928
C-H   [CH2]Cc1nc(N(C)C)c[nH]1 + hydrogen atom, [H]    4.391
C-H   C[CH]c1nc(N(C)C)c[nH]1 + hydrogen atom, [H]     3.697
C-H   [CH2]N(C)c1c[nH]c(CC)n1 + hydrogen atom, [H]    3.964
C-H   CCc1nc(N(C)C)[c][nH]1 + hydrogen atom, [H]      4.698
N-H   CCC1=NC(N(C)C)=C[N]1 + hydrogen atom, [H]       3.404